# Conformers (computed, gas phase, atoms numbered as in the SMILES, hydrogens last, ±0.004 eV)

## C/C(Cl)=C\OC(F)(F)F

| conformer | shape | relative energy (eV) |
| --- | --- | --- |
| 1 | C2-C4-O5-C6 -153°; C4-O5-C6-F7 61° | 0.000 |
| 2 | C2-C4-O5-C6 -179°; C4-O5-C6-F7 60° | 0.003 |

## NCc1cccc(/N=C/c2cnno2)c1

| conformer | shape | relative energy (eV) |
| --- | --- | --- |
| 1 | H16-N1-C2-C3 69°; N1-C2-C3-C4 -145°; C6-C7-N8-C9 144°; N8-C9-C10-C11 -1° | 0.000 |
| 2 | H16-N1-C2-C3 -175°; N1-C2-C3-C4 -144°; C6-C7-N8-C9 -144°; N8-C9-C10-C11 1° | 0.003 |
| 3 | H16-N1-C2-C3 -67°; N1-C2-C3-C4 -40°; C6-C7-N8-C9 -39°; N8-C9-C10-C11 -1° | 0.013 |
| 4 | H16-N1-C2-C3 59°; N1-C2-C3-C4 -85°; C6-C7-N8-C9 -142°; N8-C9-C10-C11 0° | 0.025 |

## C#C[C@H]1CO[C@@H](N)C1

| conformer | shape | relative energy (eV) |
| --- | --- | --- |
| 1 | O5-C6-N7-H14 61° | 0.000 |
| 2 | O5-C6-N7-H14 -58° | 0.016 |
| 3 | O5-C6-N7-H14 -70° | 0.090 |
| 4 | O5-C6-N7-H14 77° | 0.186 |

## CCCCCCO

| conformer | shape | relative energy (eV) |
| --- | --- | --- |
| 1 | C1-C2-C3-C4 179°; C2-C3-C4-C5 -180°; C3-C4-C5-C6 179°; C4-C5-C6-O7 63°; C5-C6-O7-H21 -180° | 0.000 |
| 2 | C1-C2-C3-C4 -180°; C2-C3-C4-C5 179°; C3-C4-C5-C6 179°; C4-C5-C6-O7 178°; C5-C6-O7-H21 60° | 0.008 |
| 3 | C1-C2-C3-C4 64°; C2-C3-C4-C5 176°; C3-C4-C5-C6 179°; C4-C5-C6-O7 63°; C5-C6-O7-H21 180° | 0.025 |
| 4 | C1-C2-C3-C4 -176°; C2-C3-C4-C5 -65°; C3-C4-C5-C6 -174°; C4-C5-C6-O7 -64°; C5-C6-O7-H21 179° | 0.028 |
| 5 | C1-C2-C3-C4 -176°; C2-C3-C4-C5 -65°; C3-C4-C5-C6 -176°; C4-C5-C6-O7 -180°; C5-C6-O7-H21 179° | 0.030 |

## O=C1OC[C@H](F)[C@H]1Oc1ccccc1

| conformer | shape | relative energy (eV) |
| --- | --- | --- |
| 1 | C5-C7-O8-C9 -162°; C7-O8-C9-C10 164° | 0.000 |
| 2 | C5-C7-O8-C9 -81°; C7-O8-C9-C10 2° | 0.024 |
| 3 | C5-C7-O8-C9 -153°; C7-O8-C9-C10 -25° | 0.035 |
| 4 | C5-C7-O8-C9 -96°; C7-O8-C9-C10 20° | 0.066 |

## O=C1OC[C@H](F)[C@@H]1Oc1ccccc1

| conformer | shape | relative energy (eV) |
| --- | --- | --- |
| 1 | C5-C7-O8-C9 153°; C7-O8-C9-C10 24° | 0.000 |
| 2 | C5-C7-O8-C9 75°; C7-O8-C9-C10 -174° | 0.020 |
| 3 | C5-C7-O8-C9 162°; C7-O8-C9-C10 20° | 0.034 |
| 4 | C5-C7-O8-C9 74°; C7-O8-C9-C10 78° | 0.055 |